**Calculated geometry and vibrations of ONC(=S)Nc1ccccc1, C7H8N2OS (gas phase, Å, at the energy minimum)**

Vibrational wavenumbers, cm⁻¹: 26, 74, 128, 177, 243, 244, 319, 400, 413, 445, 480, 508, 597, 621, 634, 687, 704, 720, 765, 787, 842, 918, 938, 982, 1003, 1017, 1021, 1051, 1105, 1174, 1199, 1206, 1274, 1331, 1359, 1367, 1384, 1481, 1486, 1536, 1581, 1647, 1654, 3173, 3189, 3199, 3211, 3240, 3560, 3572, 3808
Zero-point energy: 386 kJ/mol
Entropy at 298.15 K (vibrations below 60 cm^-1 counted as 60): 413.2 J/(mol K)
Rotational constants (GHz): 1.866, 0.584, 0.460

19
ONC(=S)Nc1ccccc1
O -2.938 -0.528 -2.123
N -3.131 -0.906 -0.767
C -2.107 -0.522 0.101
S -2.473 -0.406 1.706
N -0.930 -0.337 -0.519
C 0.318 0.026 0.031
C 1.150 0.817 -0.760
C 2.410 1.177 -0.303
C 2.845 0.754 0.948
C 2.013 -0.041 1.728
C 0.752 -0.415 1.278
H -3.016 -1.362 -2.595
H -4.019 -0.549 -0.442
H -1.004 -0.283 -1.524
H 0.803 1.156 -1.727
H 3.046 1.794 -0.922
H 3.822 1.039 1.310
H 2.346 -0.380 2.698
H 0.110 -1.032 1.884